## Oxime formation with NO by substituent, calculated (gas phase, 298.15 K, from a machine-learned potential, ±0.6 kcal/mol)

substituent: molecule; product; reaction enthalpy (kcal/mol)
carboxy: O=C(O)CC(=O)C(F)(F)F; O=C(O)CC(=NO)C(F)(F)F + O; -15.1
cyano: N#CCC(=O)C(F)(F)F; N#CCC(=NO)C(F)(F)F + O; -14.4
phenoxy: O=C(COc1ccccc1)C(F)(F)F; ON=C(COc1ccccc1)C(F)(F)F + O; -13.9
H: CC(=O)C(F)(F)F; CC(=NO)C(F)(F)F + O; -13.6
cyclopropyl: O=C(CC1CC1)C(F)(F)F; ON=C(CC1CC1)C(F)(F)F + O; -13.2
methoxymethyl: COCCC(=O)C(F)(F)F; COCCC(=NO)C(F)(F)F + O; -13.0
dimethylphosphino: CP(C)CC(=O)C(F)(F)F; CP(C)CC(=NO)C(F)(F)F + O; -12.3